Computed deprotonation enthalpies (isolated molecules, 298.15 K, ±2 kJ/mol):

COCNC(=O)OCO:

ion formed: atom | deprotonation enthalpy (kJ/mol)
COC[N-]C(=O)OCO: N | 1465.9

COCNC(=O)OCS:

COCNC(=O)OC[S-]: S | 1446.2
COC[N-]C(=O)OCS: N | 1467.7